Reaction enthalpies from bond strengths, computed (isolated molecules, 298.15 K, bond dissociation enthalpies in kcal/mol, from a machine-learned potential, ±0.7 kcal/mol)

COC(=O)c1cccc2cc(C(C)=O)[nH]c12 + ClCl (chlorine) → COC(=O)c1cccc2c(Cl)c(C(C)=O)[nH]c12 + Cl (hydrogen chloride): ΔH -26.7 kcal/mol
  broken: C-H in COC(=O)c1cccc2cc(C(C)=O)[nH]c12 119.9, Cl-Cl in ClCl (chlorine) 57.8
  formed: C-Cl in COC(=O)c1cccc2c(Cl)c(C(C)=O)[nH]c12 101.4, H-Cl in Cl (hydrogen chloride) 103.0